Electron affinities of radicals (calculated, gas phase, 298.15 K, machine-learned potential, ±2 kJ/mol)

{"radical": "CSC1CC([NH])CC1Cl", "anion": "CSC1CC([NH-])CC1Cl", "electron_affinity_kj_per_mol": 120}
{"radical": "Cc1nc([NH])cs1", "anion": "Cc1nc([NH-])cs1", "electron_affinity_kj_per_mol": 139}
{"radical": "CC(=O)[C]1C=C1S(C)(=O)=O", "anion": "CC(=O)[C-]1C=C1S(C)(=O)=O", "electron_affinity_kj_per_mol": 193}
{"radical": "[CH2]C(=O)C1C=C1S(C)(=O)=O", "anion": "[CH2-]C(=O)C1C=C1S(C)(=O)=O", "electron_affinity_kj_per_mol": 243}
{"radical": "[CH2]S(=O)(=O)C1=CC1C(C)=O", "anion": "[CH2-]S(=O)(=O)C1=CC1C(C)=O", "electron_affinity_kj_per_mol": 264}
{"radical": "C=Cc1cccc(C(=O)[N]CC(C)C)c1", "anion": "C=Cc1cccc(C(=O)[N-]CC(C)C)c1", "electron_affinity_kj_per_mol": 289}
{"radical": "N#Cc1cccc2c1[N]C(F)=C2", "anion": "N#Cc1cccc2cc(F)[n-]c12", "electron_affinity_kj_per_mol": 316}
{"radical": "[NH]S(=O)(=O)c1c[nH]nn1", "anion": "[NH-]S(=O)(=O)c1c[nH]nn1", "electron_affinity_kj_per_mol": 342}
{"radical": "NS(=O)(=O)C1=C[N]N=N1", "anion": "NS(=O)(=O)c1c[n-]nn1", "electron_affinity_kj_per_mol": 425}